Distorted molecules, calculated positions (bohr), displacements from the relaxed shape (bohr), forces (hartree/bohr, ±0.00018) and work on the way back, half of force times distance (hartree). Atoms in the order of the SMILES, hydrogens last

CC(=O)NCC(=S)OCCCl:

C1: at (-0.541, -5.886, 4.715); moved by (-0.263, -0.146, -0.158); force (0.1620, 0.0798, 0.0527); work (0.0313)
C2: at (-0.615, -3.022, 4.042); moved by (0.063, 0.018, -0.031); force (-0.0473, 0.0260, 0.0610); work (0.0022)
O3: at (-0.204, -1.224, 5.630); moved by (-0.401, 0.033, 0.401); force (0.0071, -0.0632, -0.0560); work (0.0137)
N4: at (-2.079, -2.620, 1.988); moved by (0.033, 0.105, 0.051); force (-0.0097, -0.0242, -0.0452); work (0.0026)
C5: at (-2.324, -0.164, 0.816); moved by (-0.206, 0.149, 0.106); force (0.0782, -0.0608, -0.0079); work (0.0130)
C6: at (-0.002, 0.265, -1.044); moved by (-0.084, 0.154, 0.030); force (-0.0024, -0.0851, 0.0180); work (0.0062)
S7: at (2.061, -2.330, -1.945); moved by (-0.068, -0.310, -0.021); force (-0.0408, 0.0707, 0.0177); work (0.0098)
O8: at (-0.352, 2.477, -1.919); moved by (-0.376, -0.019, -0.068); force (0.0526, 0.0460, -0.0078); work (0.0101)
C9: at (1.792, 3.545, -3.364); moved by (-0.112, 0.236, 0.249); force (0.0326, -0.1147, -0.0594); work (0.0228)
C10: at (1.249, 6.085, -4.100); moved by (-0.110, 0.061, 0.142); force (0.0377, -0.0533, -0.0990); work (0.0107)
Cl11: at (-1.372, 6.108, -5.816); moved by (0.127, -0.225, 0.178); force (-0.0590, 0.0162, -0.0315); work (0.0084)
H12: at (1.534, -6.626, 4.034); moved by (-0.026, -0.279, -0.139); force (-0.0415, 0.0212, 0.0151); work (0.0035)
H13: at (-1.547, -7.263, 4.040); moved by (0.172, -0.258, -0.090); force (-0.0795, -0.0619, -0.0421); work (-0.0030)
H14: at (-0.268, -5.881, 6.803); moved by (-0.015, -0.048, -0.118); force (-0.0106, -0.0065, -0.0156); work (-0.0012)
H15: at (-2.234, -4.143, 0.724); moved by (0.110, 0.113, -0.113); force (0.0057, 0.0244, 0.0226); work (-0.0004)
H16: at (-3.857, -0.080, -0.354); moved by (-0.003, -0.022, 0.016); force (-0.0464, 0.0041, -0.0237); work (0.0002)
H17: at (-2.317, 1.036, 2.337); moved by (-0.274, -0.113, 0.183); force (0.0006, 0.0434, 0.0276); work (0.0000)
H18: at (1.947, 1.899, -5.054); moved by (0.102, -0.207, 0.227); force (-0.0071, 0.0527, 0.0320); work (0.0022)
H19: at (3.794, 3.321, -2.721); moved by (0.032, 0.186, 0.017); force (-0.0245, -0.0001, 0.0244); work (0.0002)
H20: at (2.767, 6.869, -5.215); moved by (-0.103, 0.089, 0.191); force (0.0085, -0.0056, -0.0067); work (0.0013)
H21: at (1.316, 7.051, -2.611); moved by (0.156, -0.104, -0.069); force (-0.0165, 0.0911, 0.1237); work (0.0103)

Sum of the work: 0.1437 hartree. Energy above the relaxed shape: 0.1460 hartree

COC(=O)C(CC(F)(F)F)(OC)OC:

C1: at (-0.217, -5.843, -2.128); moved by (-0.071, -0.036, 0.057); force (0.0731, 0.0278, -0.0992); work (0.0059)
O2: at (-0.061, -3.129, -2.207); moved by (-0.020, -0.025, -0.208); force (0.0063, 0.0074, 0.0607); work (0.0065)
C3: at (0.266, -2.265, 0.228); moved by (0.037, -0.004, -0.116); force (-0.0091, -0.0525, 0.0443); work (0.0026)
O4: at (0.450, -3.718, 2.135); moved by (-0.002, -0.139, -0.050); force (-0.0036, 0.0537, -0.0718); work (0.0019)
C5: at (0.318, 0.658, 0.533); moved by (0.009, 0.006, -0.023); force (-0.0037, -0.0301, -0.0228); work (-0.0002)
C6: at (-1.423, 1.482, 2.629); moved by (0.116, -0.023, 0.023); force (-0.0644, 0.0640, -0.0159); work (0.0047)
C7: at (-4.342, 1.318, 2.037); moved by (-0.047, 0.167, 0.054); force (0.0485, -0.0793, -0.0274); work (0.0085)
F8: at (-5.149, 2.717, 0.071); moved by (-0.021, -0.066, -0.171); force (-0.0017, -0.0022, 0.0337); work (0.0028)
F9: at (-4.762, -1.252, 1.249); moved by (0.039, -0.079, 0.128); force (0.0002, 0.0378, 0.0054); work (0.0011)
F10: at (-5.603, 1.481, 4.151); moved by (0.104, -0.024, 0.099); force (-0.0185, 0.0239, -0.0022); work (0.0014)
O11: at (-0.099, 1.507, -2.016); moved by (0.054, -0.141, -0.186); force (0.0010, 0.0508, 0.0537); work (0.0085)
C12: at (0.079, 4.337, -1.936); moved by (0.028, 0.015, 0.078); force (-0.0395, -0.0292, -0.0724); work (0.0036)
O13: at (2.587, 1.362, 1.556); moved by (-0.087, -0.010, 0.038); force (0.0397, -0.0069, -0.0230); work (0.0021)
C14: at (4.755, 0.485, 0.068); moved by (-0.003, -0.029, 0.015); force (-0.0093, 0.0336, 0.0056); work (0.0004)
H15: at (1.463, -6.689, -1.407); moved by (-0.118, -0.050, 0.041); force (0.0123, -0.0011, 0.0112); work (0.0005)
H16: at (-1.717, -6.507, -1.250); moved by (0.031, 0.013, -0.132); force (-0.0744, -0.0254, 0.0404); work (0.0040)
H17: at (-0.171, -6.206, -4.230); moved by (0.190, 0.003, -0.048); force (-0.0098, -0.0071, 0.0244); work (0.0015)
H18: at (-1.255, 3.577, 3.154); moved by (-0.029, 0.082, 0.140); force (0.0102, -0.0263, -0.0136); work (0.0022)
H19: at (-1.092, 0.540, 4.360); moved by (0.039, 0.121, 0.060); force (0.0042, -0.0188, 0.0106); work (0.0007)
H20: at (-0.004, 4.708, -4.065); moved by (0.001, -0.036, -0.047); force (-0.0004, 0.0046, 0.0330); work (0.0009)
H21: at (1.795, 4.942, -1.242); moved by (-0.033, -0.047, -0.028); force (0.0384, 0.0082, 0.0167); work (0.0011)
H22: at (-1.468, 5.333, -0.972); moved by (0.056, 0.069, 0.111); force (0.0016, -0.0127, -0.0035); work (0.0006)
H23: at (4.676, 1.103, -1.905); moved by (0.100, 0.008, 0.007); force (-0.0050, 0.0009, 0.0054); work (0.0002)
H24: at (5.032, -1.487, 0.123); moved by (0.101, 0.053, -0.030); force (-0.0052, -0.0257, 0.0043); work (0.0010)
H25: at (6.327, 1.362, 0.992); moved by (-0.098, -0.005, 0.107); force (0.0091, 0.0046, 0.0023); work (0.0003)

Sum of the work: 0.0629 hartree. Energy above the relaxed shape: 0.0636 hartree

C/N=C(/CCO)OC:

C1: at (-0.833, 4.533, -1.276); moved by (0.171, 0.028, -0.035); force (-0.1632, -0.0539, 0.0324); work (0.0153)
N2: at (-1.173, 1.728, -1.393); moved by (-0.064, -0.041, 0.109); force (-0.0348, 0.0655, -0.0777); work (0.0045)
C3: at (0.037, 0.453, 0.050); moved by (-0.088, -0.008, -0.034); force (0.0569, -0.0475, 0.0619); work (0.0034)
C4: at (0.153, -2.385, -0.173); moved by (0.037, -0.010, -0.141); force (-0.0060, 0.0038, 0.1162); work (0.0083)
C5: at (-1.025, -3.405, -2.314); moved by (0.213, -0.037, 0.051); force (-0.0775, 0.0466, -0.0793); work (0.0111)
O6: at (-3.806, -2.695, -2.432); moved by (0.006, 0.000, -0.019); force (0.0317, -0.0701, 0.0105); work (0.0000)
O7: at (1.346, 1.639, 1.961); moved by (-0.104, 0.009, 0.011); force (0.0170, -0.0118, 0.0088); work (0.0009)
C8: at (2.848, 0.177, 3.758); moved by (0.028, 0.029, 0.033); force (-0.0327, 0.0034, -0.0059); work (0.0005)
H9: at (-2.113, 5.344, -2.703); moved by (0.035, -0.007, 0.016); force (0.0129, -0.0016, 0.0037); work (-0.0003)
H10: at (-1.679, 5.012, 0.612); moved by (0.043, -0.098, 0.018); force (0.0129, 0.0076, -0.0161); work (0.0002)
H11: at (0.889, 5.056, -1.386); moved by (-0.039, -0.144, 0.025); force (0.1210, 0.0356, -0.0096); work (0.0050)
H12: at (-0.882, -3.207, 1.744); moved by (-0.080, -0.086, 0.084); force (0.0228, 0.0181, -0.0458); work (0.0036)
H13: at (2.036, -3.149, -0.007); moved by (-0.023, -0.075, 0.016); force (0.0118, 0.0045, 0.0008); work (0.0003)
H14: at (-0.979, -5.358, -2.377); moved by (0.178, 0.066, -0.011); force (0.0018, -0.0376, -0.0047); work (0.0011)
H15: at (-0.314, -2.487, -4.086); moved by (-0.049, 0.197, -0.030); force (0.0047, -0.0160, 0.0132); work (0.0019)
H16: at (-3.757, -0.963, -2.548); moved by (0.036, -0.092, -0.061); force (0.0023, 0.0518, -0.0029); work (0.0023)
H17: at (3.583, 1.591, 5.082); moved by (-0.001, 0.107, 0.003); force (-0.0043, -0.0093, -0.0026); work (0.0005)
H18: at (4.352, -0.821, 2.835); moved by (-0.016, 0.041, 0.015); force (0.0094, -0.0017, -0.0055); work (0.0002)
H19: at (1.561, -1.241, 4.628); moved by (-0.034, -0.057, -0.075); force (0.0133, 0.0125, 0.0025); work (0.0007)

Sum of the work: 0.0594 hartree. Energy above the relaxed shape: 0.0576 hartree

C[S@@](=O)[C@H](Br)Cc1ccccc1:

C1: at (5.142, -1.513, -4.651); moved by (0.000, 0.000, 0.000); force (0.0000, -0.0001, 0.0002); work (0.0000)
S2: at (2.078, -2.943, -4.961); moved by (0.000, 0.000, 0.000); force (0.0002, 0.0001, -0.0002); work (0.0000)
O3: at (2.176, -5.330, -3.497); moved by (0.000, 0.000, 0.000); force (-0.0001, -0.0002, 0.0000); work (0.0000)
C4: at (0.285, -0.780, -2.951); moved by (0.000, 0.000, 0.000); force (0.0000, 0.0000, -0.0002); work (0.0000)
Br5: at (-0.001, 2.448, -4.659); moved by (0.000, 0.000, 0.000); force (-0.0001, 0.0000, 0.0001); work (0.0000)
C6: at (1.296, -0.555, -0.275); moved by (0.000, 0.000, 0.000); force (0.0001, 0.0003, 0.0000); work (0.0000)
C7: at (-0.677, 0.416, 1.525); moved by (0.000, 0.000, 0.000); force (-0.0001, -0.0002, 0.0004); work (0.0000)
C8: at (-2.524, -1.221, 2.456); moved by (0.000, 0.000, 0.000); force (0.0041, -0.0171, -0.0077); work (0.0000)
C9: at (-4.389, -0.345, 4.083); moved by (0.000, 0.000, 0.000); force (0.0235, -0.0848, -0.0408); work (0.0000)
C10: at (-4.138, 2.049, 4.547); moved by (0.290, -0.136, -0.254); force (-0.1651, 0.0764, 0.1439); work (0.0474)
C11: at (-2.593, 3.827, 3.884); moved by (0.000, 0.000, 0.000); force (0.0767, 0.0389, -0.0466); work (0.0000)
C12: at (-0.730, 2.946, 2.254); moved by (0.000, 0.000, 0.000); force (0.0158, 0.0082, -0.0095); work (0.0000)
H13: at (6.391, -2.606, -5.860); moved by (0.000, 0.000, 0.000); force (0.0000, -0.0001, -0.0001); work (0.0000)
H14: at (5.076, 0.443, -5.277); moved by (0.000, 0.000, 0.000); force (0.0000, 0.0001, -0.0001); work (0.0000)
H15: at (5.752, -1.673, -2.696); moved by (0.000, 0.000, 0.000); force (-0.0001, 0.0001, 0.0000); work (0.0000)
H16: at (-1.609, -1.583, -2.963); moved by (0.000, 0.000, 0.000); force (0.0001, -0.0001, 0.0001); work (0.0000)
H17: at (1.886, -2.456, 0.281); moved by (0.000, 0.000, 0.000); force (0.0001, -0.0001, 0.0000); work (0.0000)
H18: at (2.950, 0.671, -0.256); moved by (0.000, 0.000, 0.000); force (-0.0002, -0.0002, -0.0001); work (0.0000)
H19: at (-2.486, -3.193, 1.912); moved by (0.000, 0.000, 0.000); force (0.0019, -0.0012, -0.0017); work (0.0000)
H20: at (-5.802, -1.634, 4.797); moved by (0.000, 0.000, 0.000); force (-0.0009, 0.0075, 0.0027); work (0.0000)
H21: at (-5.874, 2.868, 6.070); moved by (0.000, 0.000, 0.000); force (0.0480, -0.0226, -0.0420); work (0.0000)
H22: at (-2.611, 5.791, 4.440); moved by (0.000, 0.000, 0.000); force (-0.0059, -0.0042, 0.0031); work (0.0000)
H23: at (0.693, 4.229, 1.539); moved by (0.000, 0.000, 0.000); force (0.0018, -0.0010, -0.0016); work (0.0000)

Sum of the work: 0.0474 hartree. Energy above the relaxed shape: 0.0519 hartree

C#C[C@H]1CC[C@@H](CC)CC1:

C1: at (-1.190, 0.559, -6.747); moved by (-0.035, 0.047, -0.017); force (0.0024, -0.0181, -0.0203); work (0.0003)
C2: at (-1.434, 1.540, -4.718); moved by (-0.001, -0.083, 0.041); force (0.0128, 0.0181, 0.0065); work (0.0006)
C3: at (-1.612, 2.939, -2.346); moved by (0.144, -0.007, 0.002); force (-0.0495, 0.0259, -0.0018); work (0.0037)
C4: at (-3.541, 1.526, -0.738); moved by (0.046, 0.011, -0.126); force (0.0255, -0.0009, 0.0566); work (0.0030)
C5: at (-2.439, -0.963, 0.304); moved by (0.027, 0.019, 0.024); force (0.0036, -0.0098, -0.0469); work (0.0006)
C6: at (0.048, -0.578, 1.622); moved by (-0.019, 0.044, 0.004); force (-0.0040, -0.0340, 0.0268); work (0.0007)
C7: at (1.163, -3.183, 2.331); moved by (0.043, -0.023, -0.160); force (-0.0111, 0.0037, 0.0775); work (0.0065)
C8: at (3.563, -3.146, 4.169); moved by (0.058, -0.187, 0.078); force (-0.0266, 0.1572, -0.1051); work (0.0196)
C9: at (1.807, 0.766, 0.025); moved by (-0.085, -0.030, 0.137); force (0.0441, 0.0128, -0.0556); work (0.0059)
C10: at (0.800, 3.296, -0.861); moved by (0.009, -0.007, 0.144); force (0.0178, -0.0396, -0.0743); work (0.0051)
H11: at (-0.973, -0.528, -8.453); moved by (-0.054, -0.080, 0.023); force (-0.0021, 0.0076, 0.0083); work (0.0002)
H12: at (-2.554, 4.882, -2.731); moved by (-0.004, 0.078, 0.035); force (0.0198, -0.0285, 0.0002); work (0.0011)
H13: at (-5.230, 1.148, -1.634); moved by (0.145, -0.054, -0.048); force (-0.0344, -0.0066, -0.0280); work (0.0016)
H14: at (-4.105, 2.652, 0.956); moved by (-0.129, -0.064, -0.068); force (0.0079, -0.0001, -0.0108); work (0.0001)
H15: at (-3.772, -1.884, 1.529); moved by (0.021, 0.051, -0.011); force (-0.0070, -0.0055, 0.0039); work (0.0002)
H16: at (-2.062, -2.261, -1.437); moved by (0.127, -0.039, -0.085); force (-0.0080, 0.0173, 0.0298); work (0.0021)
H17: at (-0.283, 0.534, 3.364); moved by (-0.022, -0.016, 0.066); force (0.0016, -0.0046, -0.0032); work (0.0001)
H18: at (1.568, -4.280, 0.725); moved by (0.078, 0.052, -0.104); force (0.0008, -0.0141, -0.0227); work (-0.0008)
H19: at (-0.370, -4.112, 3.547); moved by (-0.026, 0.022, -0.029); force (0.0182, 0.0037, -0.0221); work (-0.0001)
H20: at (4.043, -4.689, 4.896); moved by (-0.024, 0.112, 0.082); force (0.0344, -0.1383, 0.0550); work (0.0059)
H21: at (3.180, -1.836, 5.678); moved by (-0.018, -0.121, -0.030); force (-0.0014, 0.0074, 0.0064); work (0.0005)
H22: at (5.297, -2.341, 3.078); moved by (0.209, -0.132, 0.066); force (-0.0286, -0.0138, 0.0193); work (0.0014)
H23: at (3.569, 1.132, 0.940); moved by (-0.111, -0.013, 0.087); force (0.0124, 0.0021, 0.0146); work (0.0001)
H24: at (2.514, -0.408, -1.693); moved by (0.202, -0.016, 0.060); force (-0.0212, 0.0149, 0.0236); work (0.0016)
H25: at (2.111, 4.195, -2.193); moved by (0.000, -0.070, 0.070); force (0.0034, 0.0013, 0.0104); work (-0.0003)
H26: at (0.426, 4.424, 0.625); moved by (-0.056, -0.110, 0.001); force (-0.0108, 0.0421, 0.0517); work (0.0020)

Sum of the work: 0.0616 hartree. Energy above the relaxed shape: 0.0586 hartree